Computed conformers of C#CC[C@H](/C=C\NC(C)=O)OC=C (gas phase, atoms numbered as in the SMILES, hydrogens last, ±0.1 kcal/mol)

conformer,shape,relative energy (kcal/mol)
1,C2-C3-C4-C5 -62°; C3-C4-C5-C6 -88°; C5-C6-N7-C8 -179°; C6-N7-C8-C9 176°; C3-C4-O11-C12 -162°,0.00
2,C2-C3-C4-C5 -62°; C3-C4-C5-C6 -89°; C5-C6-N7-C8 -180°; C6-N7-C8-C9 -180°; C3-C4-O11-C12 -162°,0.01
3,C2-C3-C4-C5 -63°; C3-C4-C5-C6 -89°; C5-C6-N7-C8 -178°; C6-N7-C8-C9 175°; C3-C4-O11-C12 -167°,0.40
4,C2-C3-C4-C5 -69°; C3-C4-C5-C6 -116°; C5-C6-N7-C8 180°; C6-N7-C8-C9 178°; C3-C4-O11-C12 -79°,0.66
5,C2-C3-C4-C5 -176°; C3-C4-C5-C6 -165°; C5-C6-N7-C8 -179°; C6-N7-C8-C9 -175°; C3-C4-O11-C12 65°,1.88